Geometry, computed (isolated molecules, Å, at the energy minimum)

17
C5H7NO4
H -1.4473 -0.3051 1.7560
H -1.0325 -0.5429 -2.4741
C 0.2050 0.4877 -0.3916
O -0.3072 -0.7721 -0.5471
O 0.1976 -1.4931 2.0739
H 0.6977 1.3207 -2.4284
C 0.6684 1.4125 -1.3560
C 0.4121 1.1339 0.7950
H 0.1407 -1.6593 1.1253
H 0.6117 -1.2239 -2.3513
H -0.7228 -0.3070 3.3998
C -0.5244 -0.3508 2.3362
O 0.9457 2.3356 0.5700
O 0.2204 0.8513 2.0773
N 1.1129 2.5159 -0.8057
H -0.7975 -2.2020 -1.8801
C -0.3806 -1.2014 -1.8992
SMILES: COc1cnoc1OCO